**Deprotonation enthalpy by substituent, calculated (gas phase, 298.15 K, machine-learned potential, ±2 kJ/mol)**

substituent: molecule; product; deprotonation enthalpy (kJ/mol)
cyano: N#CCC(=O)Nc1cccc(Br)c1; N#CCC(=O)[N-]c1cccc(Br)c1; 1390.2
carbamoyl: NC(=O)CC(=O)Nc1cccc(Br)c1; NC(=O)CC(=O)[N-]c1cccc(Br)c1; 1395.8
acetamido: CC(=O)NCC(=O)Nc1cccc(Br)c1; CC(=O)NCC(=O)[N-]c1cccc(Br)c1; 1399.3
hydroxymethyl: O=C(CCO)Nc1cccc(Br)c1; O=C(CCO)[N-]c1cccc(Br)c1; 1403.3
mercapto: O=C(CS)Nc1cccc(Br)c1; O=C(CS)[N-]c1cccc(Br)c1; 1409.4
bromo: O=C(CBr)Nc1cccc(Br)c1; O=C(CBr)[N-]c1cccc(Br)c1; 1410.2
acetyl: CC(=O)CC(=O)Nc1cccc(Br)c1; CC(=O)CC(=O)[N-]c1cccc(Br)c1; 1411.1
acetoxy: CC(=O)OCC(=O)Nc1cccc(Br)c1; CC(=O)OCC(=O)[N-]c1cccc(Br)c1; 1418.8
methoxycarbonyl: COC(=O)CC(=O)Nc1cccc(Br)c1; COC(=O)CC(=O)[N-]c1cccc(Br)c1; 1421.9
fluoro: O=C(CF)Nc1cccc(Br)c1; O=C(CF)[N-]c1cccc(Br)c1; 1421.9
methylthio: CSCC(=O)Nc1cccc(Br)c1; CSCC(=O)[N-]c1cccc(Br)c1; 1425.6
ethynyl: C#CCC(=O)Nc1cccc(Br)c1; C#CCC(=O)[N-]c1cccc(Br)c1; 1426.7
phenyl: O=C(Cc1ccccc1)Nc1cccc(Br)c1; O=C(Cc1ccccc1)[N-]c1cccc(Br)c1; 1426.8
vinyl: C=CCC(=O)Nc1cccc(Br)c1; C=CCC(=O)[N-]c1cccc(Br)c1; 1428.3
benzyl: O=C(CCc1ccccc1)Nc1cccc(Br)c1; O=C(CCc1ccccc1)[N-]c1cccc(Br)c1; 1428.6
isopropyl: CC(C)CC(=O)Nc1cccc(Br)c1; CC(C)CC(=O)[N-]c1cccc(Br)c1; 1429.6
aminomethyl: NCCC(=O)Nc1cccc(Br)c1; NCCC(=O)[N-]c1cccc(Br)c1; 1431.5
H: CC(=O)Nc1cccc(Br)c1; CC(=O)[N-]c1cccc(Br)c1; 1433.7
cyclopropyl: O=C(CC1CC1)Nc1cccc(Br)c1; O=C(CC1CC1)[N-]c1cccc(Br)c1; 1434.0
dimethylamino: CN(C)CC(=O)Nc1cccc(Br)c1; CN(C)CC(=O)[N-]c1cccc(Br)c1; 1443.0